Calculated reaction thermochemistry (gas phase, 298.15 K, ±4 kJ/mol)

| reaction | reaction enthalpy (kJ/mol) | ΔG (kJ/mol) |
| --- | --- | --- |
| NCc1ccccc1OCn1ccnc1[N+](=O)[O-] + nitric acid, O[N+](=O)[O-] = NCc1ccccc1OCn1c([N+](=O)[O-])cnc1[N+](=O)[O-] + water, O | -93 | -85 |
| NCc1ccccc1OCn1ccnc1[N+](=O)[O-] + 3 hydrogen, [H][H] = NCc1ccccc1OCn1ccnc1N + 2 water, O | -508 | -494 |
| NCc1ccccc1OCn1ccnc1[N+](=O)[O-] + chlorine, ClCl = NCc1cccc(Cl)c1OCn1ccnc1[N+](=O)[O-] + hydrogen chloride, Cl | -117 | -116 |
| NCc1ccccc1OCn1ccnc1[N+](=O)[O-] + chlorine, ClCl = NCc1ccccc1OCn1c(Cl)cnc1[N+](=O)[O-] + hydrogen chloride, Cl | -109 | -107 |
| COc1nc2ccc(Br)cc2[nH]1 + chlorine, ClCl = COc1nc2ccc(Br)c(Cl)c2[nH]1 + hydrogen chloride, Cl | -117 | -115 |
| COc1nc2ccc(Br)cc2[nH]1 + nitric acid, O[N+](=O)[O-] = COc1nc2cc([N+](=O)[O-])c(Br)cc2[nH]1 + water, O | -96 | -92 |
| COc1nc2ccc(Br)cc2[nH]1 + chlorine, ClCl = COc1nc2cc(Cl)c(Br)cc2[nH]1 + hydrogen chloride, Cl | -112 | -109 |
| COc1nc2ccc(Br)cc2[nH]1 + nitric acid, O[N+](=O)[O-] = COc1nc2ccc(Br)c([N+](=O)[O-])c2[nH]1 + water, O | -107 | -100 |